# Heats of reaction (calculated, gas phase, 298.15 K, ±0.8 kcal/mol)

| reaction | ΔH (kcal/mol) |
| --- | --- |
| COc1cc(C(F)(F)F)n[nH]1 + chlorine (ClCl) ⇌ FC(F)(F)c1cc(OCCl)[nH]n1 + hydrogen chloride (Cl) | -28.3 |
| COc1cc(C(F)(F)F)n[nH]1 + methane (C) ⇌ COc1cc(C)n[nH]1 + fluoroform (FC(F)F) | 2.5 |
| COc1c[nH]c2cc(C(C)C)ccc12 + chlorine (ClCl) ⇌ COc1c[nH]c2cc(C(C)CCl)ccc12 + hydrogen chloride (Cl) | -29.3 |
| COc1c[nH]c2cc(C(C)C)ccc12 + chlorine (ClCl) ⇌ COc1c[nH]c2cc(C(C)C)c(Cl)cc12 + hydrogen chloride (Cl) | -28.4 |